Enthalpies of homolysis (computed, isolated molecules, 298.15 K, from a machine-learned potential, ±0.4 kcal/mol)

**CC=C[N+](=O)[O-]**

bond,radicals formed,enthalpy of homolysis (kcal/mol)
C-H,CC=[C][N+](=O)[O-] + [H],117.0
C-H,C[C]=C[N+](=O)[O-] + [H],109.3
C-C,[CH3] + [CH]=C[N+](=O)[O-],105.7
C-H,[CH2]C=C[N+](=O)[O-] + [H],86.9
C-N,[CH]=CC + O=[N+][O-],72.7

**CC=Cc1ccco1**

bond,radicals formed,enthalpy of homolysis (kcal/mol)
C-C,[CH]=CC + [c]1ccco1,126.9
C-H,CC=Cc1[c]cco1 + [H],120.0
C-H,CC=Cc1c[c]co1 + [H],119.8
C-H,CC=Cc1cc[c]o1 + [H],119.7
C-H,C[C]=Cc1ccco1 + [H],109.6
C-H,CC=[C]c1ccco1 + [H],105.1
C-C,[CH3] + [CH]=Cc1ccco1,103.5
C-H,[CH2]C=Cc1ccco1 + [H],81.4

**CC=Cc1cccs1**

bond,radicals formed,enthalpy of homolysis (kcal/mol)
C-C,[CH]=CC + [c]1cccs1,122.7
C-H,CC=Cc1cc[c]s1 + [H],117.5
C-H,CC=Cc1[c]ccs1 + [H],115.6
C-H,CC=Cc1c[c]cs1 + [H],115.4
C-H,C[C]=Cc1cccs1 + [H],108.5
C-H,CC=[C]c1cccs1 + [H],102.6
C-C,[CH3] + [CH]=Cc1cccs1,102.4
C-H,[CH2]C=Cc1cccs1 + [H],81.4

**CCC=CB(O)O**

bond,radicals formed,enthalpy of homolysis (kcal/mol)
B-O,CCC=C[B]O + [OH],149.1
C-B,[CH]=CCC + O[B]O,116.5
O-H,CCC=CB([O])O + [H],114.8
C-H,CC[C]=CB(O)O + [H],106.5
C-H,CCC=[C]B(O)O + [H],104.4
C-H,[CH2]CC=CB(O)O + [H],101.8
C-C,[CH2]C + [CH]=CB(O)O,98.2
C-H,C[CH]C=CB(O)O + [H],82.5
C-C,[CH3] + [CH2]C=CB(O)O,73.6

**CCC=CC#N**

bond,radicals formed,enthalpy of homolysis (kcal/mol)
C-C,[CH]=CCC + [C]#N,133.9
C-H,CC[C]=CC#N + [H],109.8
C-H,CCC=[C]C#N + [H],106.7
C-C,[CH2]C + [CH]=CC#N,104.4
C-H,[CH2]CC=CC#N + [H],102.0
C-H,C[CH]C=CC#N + [H],81.7
C-C,[CH3] + [CH2]C=CC#N,73.3

**CCC=CC=O**

bond,radicals formed,enthalpy of homolysis (kcal/mol)
C-H,CCC=[C]C=O + [H],112.7
C-H,CC[C]=CC=O + [H],108.5
C-C,[CH2]C + [CH]=CC=O,102.6
C-H,[CH2]CC=CC=O + [H],102.2
C-C,[CH]=CCC + [CH]=O,98.8
C-H,CCC=C[C]=O + [H],90.3
C-H,C[CH]C=CC=O + [H],81.7
C-C,[CH3] + [CH2]C=CC=O,73.2

**CCC=CCC(=O)O**

bond,radicals formed,enthalpy of homolysis (kcal/mol)
C-H,CCC=[C]CC(=O)O + [H],110.2
O-H,CCC=CCC([O])=O + [H],109.5
C-O,CCC=CC[C]=O + [OH],109.0
C-H,CC[C]=CCC(=O)O + [H],108.3
C-H,[CH2]CC=CCC(=O)O + [H],101.7
C-C,[CH2]C + [CH]=CCC(=O)O,100.7
C-C,[CH]=CCC + [CH2]C(=O)O,97.3
C-H,C[CH]C=CCC(=O)O + [H],85.0
C-H,CCC=C[CH]C(=O)O + [H],81.6
C-C,[CH2]C=CCC + O=[C]O,77.8
C-C,[CH3] + [CH2]C=CCC(=O)O,75.3

**CCC=CCC(C)=O**

bond,radicals formed,enthalpy of homolysis (kcal/mol)
C-H,CCC=[C]CC(C)=O + [H],108.8
C-H,CC[C]=CCC(C)=O + [H],108.3
C-H,[CH2]CC=CCC(C)=O + [H],101.7
C-C,[CH2]C + [CH]=CCC(C)=O,100.3
C-H,[CH2]C(=O)CC=CCC + [H],96.3
C-C,[CH]=CCC + [CH2]C(C)=O,95.3
C-H,C[CH]C=CCC(C)=O + [H],84.7
C-C,CCC=CC[C]=O + [CH3],84.1
C-H,CCC=C[CH]C(C)=O + [H],79.7
C-C,[CH3] + [CH2]C=CCC(C)=O,75.1
C-C,[CH2]C=CCC + C[C]=O,68.5